**Reaction energies, calculated (gas phase, 298.15 K, ±2 kJ/mol)**

| reaction | type | ΔH (kJ/mol) | ΔG (kJ/mol) | log10 K |
| --- | --- | --- | --- | --- |
| C=C(C)CC(O)=NC + hydrogen chloride, Cl -> CN=C(O)CC(C)CCl | addition of hydrogen chloride to the C=C bond | -54 | -9 | 1.7 |
| C=C(C)CC(O)=NC + hydrogen, [H][H] -> C=C(C)CC(O)NC | hydrogenation of the C=N bond | -58 | -21 | 3.6 |
| C=C(C)CC(O)=NC + methane, C -> isobutene, C=C(C)C + CN=C(C)O | exchange of groups with methane | 7 | -3 | 0.6 |
| C=C(C)CC(O)=NC + water, O -> CN=C(O)CC(C)(C)O | addition of water to the C=C bond | -66 | -16 | 2.8 |
| C=C(C)CC(O)=NC + hydrogen, [H][H] -> CN=C(O)CC(C)C | hydrogenation of the C=C bond | -120 | -84 | 14.8 |
| C=C(C)CC(O)=NC + water, O -> CN=C(O)CC(C)CO | addition of water to the C=C bond | -34 | 17 | -2.9 |
| C=C(C)CC(O)=NC + 1,3-butadiene, C=CC=C -> CN=C(O)CC1(C)CC=CCC1 | Diels-Alder reaction with 1,3-butadiene | -159 | -92 | 16.1 |
| C=C(C)CC(O)=NC + hydrogen chloride, Cl -> CN=C(O)CC(C)(C)Cl | addition of hydrogen chloride to the C=C bond | -74 | -26 | 4.6 |
| C=CCC(=NC)C(=C)C + 1,3-butadiene, C=CC=C -> C=C(C)C(CC1CC=CCC1)=NC | Diels-Alder reaction with 1,3-butadiene | -166 | -103 | 18.0 |
| C=CCC(=NC)C(=C)C + methane, C -> C=C(C)C=NC + 1-butene, C=CCC | exchange of groups with methane | 11 | 1 | -0.2 |
| C=CCC(=NC)C(=C)C + 1,3-butadiene, C=CC=C -> C=CCC(=NC)C1(C)CC=CCC1 | Diels-Alder reaction with 1,3-butadiene | -144 | -80 | 14.0 |
| C=CCC(=NC)C(=C)C + methane, C -> C=C(C)C(C)=NC + propene, C=CC | exchange of groups with methane | 8 | -2 | 0.4 |
| C=CCC(=NC)C(=C)C + hydrogen bromide, Br -> C=C(C)C(CC(C)Br)=NC | addition of hydrogen bromide to the C=C bond | -80 | -34 | 5.9 |
| C=CCC(=NC)C(=C)C + hydrogen, [H][H] -> C=CCC(NC)C(=C)C | hydrogenation of the C=N bond | -83 | -47 | 8.2 |
| C=CCC(=NC)C(=C)C + hydrogen bromide, Br -> C=CCC(=NC)C(C)CBr | addition of hydrogen bromide to the C=C bond | -56 | -13 | 2.3 |
| C=CCC(=NC)C(=C)C + hydrogen chloride, Cl -> C=CCC(=NC)C(C)CCl | addition of hydrogen chloride to the C=C bond | -46 | -5 | 0.8 |
| C=CCC(C)=NC + chlorine, ClCl -> C=CC(Cl)C(C)=NC + hydrogen chloride, Cl | chlorination of a saturated carbon | -123 | -119 | 20.9 |
| C=CCC(C)=NC + hydrogen bromide, Br -> CN=C(C)CC(C)Br | addition of hydrogen bromide to the C=C bond | -84 | -38 | 6.7 |
| C=CCC(C)=NC + 1,3-butadiene, C=CC=C -> CN=C(C)CC1CC=CCC1 | Diels-Alder reaction with 1,3-butadiene | -167 | -103 | 18.1 |
| C=CCC(C)=NC + bromine, BrBr -> CN=C(C)CC(Br)CBr | addition of bromine to the C=C bond | -127 | -77 | 13.5 |
| C=CCC(C)=NC + water, O -> CN=C(C)CC(C)O | addition of water to the C=C bond | -68 | -18 | 3.2 |
| C=CCC(C)=NC + methane, C -> C=CCC=NC + ethane, CC | exchange of groups with methane | 22 | 21 | -3.6 |
| C=CCC(C)=NC + chlorine, ClCl -> C=CCC(C)=NCCl + hydrogen chloride, Cl | chlorination of a saturated carbon | -121 | -116 | 20.3 |
| C=CCC(C)=NC + methane, C -> 1-butene, C=CCC + CC=NC | exchange of groups with methane | 19 | 14 | -2.4 |
| C=CCC(CSC)=NC + hydrogen, [H][H] -> CCCC(CSC)=NC | hydrogenation of the C=C bond | -123 | -86 | 15.1 |
| C=CCC(CSC)=NC + hydrogen, [H][H] -> C=CCC(CSC)NC | hydrogenation of the C=N bond | -83 | -45 | 7.8 |
| C=CCC(CSC)=NC + hydrogen chloride, Cl -> CN=C(CSC)CC(C)Cl | addition of hydrogen chloride to the C=C bond | -71 | -25 | 4.4 |
| C=CCC(CSC)=NC + hydrogen peroxide, OO -> C=CCC(CS(C)=O)=NC + water, O | oxidation of the sulfur atom with hydrogen peroxide | -217 | -209 | 36.7 |
| C=CCC(CSC)=NC + chlorine, ClCl -> C=CCC(CSC)=NCCl + hydrogen chloride, Cl | chlorination of a saturated carbon | -121 | -116 | 20.4 |
| C=CCC(CSC)=NC + bromine, BrBr -> CN=C(CSC)CC(Br)CBr | addition of bromine to the C=C bond | -123 | -72 | 12.5 |
| C=CCC(CSC)=NC + 1,3-butadiene, C=CC=C -> CN=C(CSC)CC1CC=CCC1 | Diels-Alder reaction with 1,3-butadiene | -164 | -101 | 17.7 |
| C=CCC(CSC)=NC + water, O -> CN=C(CSC)CC(C)O | addition of water to the C=C bond | -61 | -10 | 1.8 |